Proton affinities (computed, isolated molecules, 298.15 K, ±0.6 kcal/mol)

**C=Cc1cccc(C(=O)CC(C)=O)c1**

ion formed: atom, proton affinity (kcal/mol)
C=Cc1cccc(C(=[OH+])CC(C)=O)c1: O, 215.0

**Nc1ncccc1-c1ccccc1**

Nc1[nH+]cccc1-c1ccccc1: N, 230.3
[NH3+]c1ncccc1-c1ccccc1: N, 213.6